## Computed conformers (isolated molecules, atoms numbered as in the SMILES, hydrogens last, ±0.1 kcal/mol)

### C[S@@](=O)[C@H]1C[C@H]1CCO

conformer	shape	ΔE (kcal/mol)
1	C1-S2-C4-C5 106°; C5-C6-C7-C8 168°; C6-C7-C8-O9 -45°; C7-C8-O9-H21 -47°; hydrogen bond O9-H···O3 1.89 Å	0.00
2	C1-S2-C4-C5 -175°; C5-C6-C7-C8 156°; C6-C7-C8-O9 -64°; C7-C8-O9-H21 -37°; hydrogen bond O9-H···O3 1.88 Å	0.72
3	C1-S2-C4-C5 94°; C5-C6-C7-C8 156°; C6-C7-C8-O9 61°; C7-C8-O9-H21 -169°	2.28
4	C1-S2-C4-C5 92°; C5-C6-C7-C8 151°; C6-C7-C8-O9 57°; C7-C8-O9-H21 -101°	2.88

### C[S@@](=O)[C@@H]1C[C@H]1CO

conformer	shape	ΔE (kcal/mol)
1	C1-S2-C4-C5 -78°; C5-C6-C7-O8 36°; C6-C7-O8-H18 -177°	0.00
2	C1-S2-C4-C5 -81°; C5-C6-C7-O8 -85°; C6-C7-O8-H18 52°	0.32
3	C1-S2-C4-C5 -79°; C5-C6-C7-O8 34°; C6-C7-O8-H18 -81°	0.35
4	C1-S2-C4-C5 158°; C5-C6-C7-O8 148°; C6-C7-O8-H18 174°	1.01
5	C1-S2-C4-C5 -80°; C5-C6-C7-O8 -82°; C6-C7-O8-H18 -173°	1.23

### C[S@@](=O)[C@H]1C[C@@H]1CO

conformer	shape	ΔE (kcal/mol)
1	C1-S2-C4-C5 -145°; C5-C6-C7-O8 -145°; C6-C7-O8-H18 -171°	0.00
2	C1-S2-C4-C5 -150°; C5-C6-C7-O8 -39°; C6-C7-O8-H18 172°	0.36
3	C1-S2-C4-C5 -146°; C5-C6-C7-O8 -151°; C6-C7-O8-H18 58°	0.50
4	C1-S2-C4-C5 90°; C5-C6-C7-O8 84°; C6-C7-O8-H18 -55°	1.65
5	C1-S2-C4-C5 92°; C5-C6-C7-O8 -37°; C6-C7-O8-H18 -87°	1.71

### C[S@@](=O)[C@H]1C[C@H]1CO

conformer	shape	ΔE (kcal/mol)
1	C1-S2-C4-C5 113°; C5-C6-C7-O8 151°; C6-C7-O8-H18 -67°; hydrogen bond O8-H···O3 1.99 Å	0.00
2	C1-S2-C4-C5 132°; C5-C6-C7-O8 35°; C6-C7-O8-H18 87°; hydrogen bond O8-H···O3 1.98 Å	2.60
3	C1-S2-C4-C5 -146°; C5-C6-C7-O8 156°; C6-C7-O8-H18 179°	3.14
4	C1-S2-C4-C5 -142°; C5-C6-C7-O8 157°; C6-C7-O8-H18 69°	3.70
5	C1-S2-C4-C5 95°; C5-C6-C7-O8 -86°; C6-C7-O8-H18 59°	4.51

### C[S@@](=O)[C@@H]1C[C@@H]1N

conformer	shape	ΔE (kcal/mol)
1	C1-S2-C4-C5 -87°; C5-C6-N7-H15 -38°; hydrogen bond N7-H···O3 2.21 Å	0.00
2	C1-S2-C4-C5 -84°; C5-C6-N7-H15 -34°; hydrogen bond N7-H···O3 2.14 Å	0.19
3	C1-S2-C4-C5 155°; C5-C6-N7-H15 -28°	2.10

### C[S@@](=O)[C@H]1C[C@H]1N

conformer	shape	ΔE (kcal/mol)
1	C1-S2-C4-C5 -142°; C5-C6-N7-H15 -87°; hydrogen bond N7-H···O3 2.10 Å	0.00
2	C1-S2-C4-C5 105°; C5-C6-N7-H15 148°	0.99
3	C1-S2-C4-C5 -144°; C5-C6-N7-H15 42°; hydrogen bond N7-H···O3 2.16 Å	1.52
4	C1-S2-C4-C5 97°; C5-C6-N7-H15 23°	2.04
5	C1-S2-C4-C5 82°; C5-C6-N7-H15 46°	4.22